**Reaction thermochemistry, calculated (gas phase, 298.15 K, ±2 to 4 kJ/mol)**

| reaction | type | ΔH (kJ/mol) | Gibbs energy of reaction (kJ/mol) |
| --- | --- | --- | --- |
| NCc1cocc1F + ClCl → NCc1c(F)coc1Cl + Cl | chlorination of the aromatic ring | -113 | -111 |
| NCc1cocc1F + O[N+](=O)[O-] → NCc1c(F)coc1[N+](=O)[O-] + O | nitration of the aromatic ring with nitric acid | -107 | -100 |
| C#CCN(C(=O)O)C(C)(C)C + [H][H] → C=CCN(C(=O)O)C(C)(C)C | hydrogenation of the C#C bond to C=C | -175 | -137 |
| C#CCN(C(=O)O)C(C)(C)C + ClCl → C#CC(Cl)N(C(=O)O)C(C)(C)C + Cl | chlorination of a saturated carbon | -99 | -95 |
| C=C(C)C=[O+][O-] + C → C=CC + CC=[O+][O-] | exchange of groups with methane | 29 | 20 |
| C=C(C)C=[O+][O-] + ClCl → C=C(C=[O+][O-])CCl + Cl | chlorination of a saturated carbon | -105 | -103 |
| ClCc1ccno1 + ClCl → ClC(Cl)c1ccno1 + Cl | chlorination of a saturated carbon | -97 | -95 |
| ClCc1ccno1 + O[N+](=O)[O-] → O=[N+]([O-])c1cc(CCl)on1 + O | nitration of the aromatic ring with nitric acid | -85 | -80 |
| Brc1cccc(NCc2ccccc2)c1 + C → CNc1cccc(Br)c1 + Cc1ccccc1 | exchange of groups with methane | 17 | 1 |
| Brc1cccc(NCc2ccccc2)c1 + O[N+](=O)[O-] → O=[N+]([O-])c1ccccc1CNc1cccc(Br)c1 + O | nitration of the aromatic ring with nitric acid | -122 | -113 |
| CC(=O)Oc1c[nH]c(Cl)n1 + ClCl → CC(=O)Oc1nc(Cl)[nH]c1Cl + Cl | chlorination of the aromatic ring | -98 | -96 |
| CC(=O)Oc1c[nH]c(Cl)n1 + C → CC + O=COc1c[nH]c(Cl)n1 | exchange of groups with methane | 43 | 43 |
| N#CCSC(=O)Cc1cccs1 + C → C#N + CCSC(=O)Cc1cccs1 | exchange of groups with methane | 21 | 21 |
| N#CCSC(=O)Cc1cccs1 + O → NC(=O)CSC(=O)Cc1cccs1 | addition of water to the C≡N bond | -93 | -42 |
| COC(C)CCc1ccccc1 + ClCl → COC(C)CC(Cl)c1ccccc1 + Cl | chlorination of a saturated carbon | -126 | -124 |
| COC(C)CCc1ccccc1 + C → CCC(C)OC + Cc1ccccc1 | exchange of groups with methane | 17 | 2 |
| C=CCC(N)C[SiH3] + Br → NC(C[SiH3])CCCBr | addition of hydrogen bromide to the C=C bond | -67 | -22 |
| C=CCC(N)C[SiH3] + C=CC=C → NC(C[SiH3])CC1CC=CCC1 | Diels-Alder reaction with 1,3-butadiene | -161 | -98 |
| O=Cc1cncc(S)c1 + CN → CN=Cc1cncc(S)c1 + O | imine formation with methylamine | -26 | -21 |
| O=Cc1cncc(S)c1 + ClCl → O=Cc1cc(S)cnc1Cl + Cl | chlorination of the aromatic ring | -120 | -119 |
| C=C(C=Cc1ccccc1)c1ccncc1 + O[N+](=O)[O-] → C=C(C=Cc1ccccc1)c1ccncc1[N+](=O)[O-] + O | nitration of the aromatic ring with nitric acid | -108 | -100 |
| C=C(C=Cc1ccccc1)c1ccncc1 + Br → BrCC(C=Cc1ccccc1)c1ccncc1 | addition of hydrogen bromide to the C=C bond | -42 | 2 |